Computed bond strengths (isolated molecules, 298.15 K, machine-learned potential, ±1.9 kJ/mol)

O=C(O)n1ncnn1

bond  radicals formed        bond dissociation enthalpy (kJ/mol)
C-O   O=[C]n1ncnn1 + [OH]    466.2
C-N   O=[C]O + C1=N[N]N=N1   410.2
O-H   [O]C(=O)n1ncnn1 + [H]  472.4
C-H   O=C(O)n1n[c]nn1 + [H]  512.2

CS(=O)CCCCO

bond  radicals formed         bond dissociation enthalpy (kJ/mol)
C-S   [CH3] + O=[S]CCCCO      234.1
C-S   C[S]=O + [CH2]CCCO      241.4
C-C   [CH2]S(C)=O + [CH2]CCO  388.5
C-C   [CH2]CS(C)=O + [CH2]CO  381.3
C-C   [CH2]CCS(C)=O + [CH2]O  374.5
C-O   [CH2]CCCS(C)=O + [OH]   406.2
C-H   [CH2]S(=O)CCCCO + [H]   425.4
C-H   CS(=O)[CH]CCCO + [H]    404.0
C-H   CS(=O)C[CH]CCO + [H]    400.2
C-H   CS(=O)CC[CH]CO + [H]    414.2
C-H   CS(=O)CCC[CH]O + [H]    386.9
O-H   CS(=O)CCCC[O] + [H]     450.3

CCN=CCC(F)(F)F

bond  radicals formed            bond dissociation enthalpy (kJ/mol)
C-C   [CH3] + [CH2]N=CCC(F)(F)F  329.1
C-N   [CH2]C + [N]=CCC(F)(F)F    321.4
C-C   [CH]=NCC + [CH2]C(F)(F)F   384.2
C-C   [CH2]C=NCC + F[C](F)F      372.2
C-F   CCN=CC[C](F)F + [F]        533.8
C-H   [CH2]CN=CCC(F)(F)F + [H]   428.5
C-H   C[CH]N=CCC(F)(F)F + [H]    357.2
C-H   CCN=[C]CC(F)(F)F + [H]     409.9
C-H   CCN=C[CH]C(F)(F)F + [H]    385.7